Conformers, calculated (gas phase, atoms numbered as in the SMILES, hydrogens last, from a machine-learned potential, ±0.1 kcal/mol):

CC(=O)[C@]12CC[C@H]([C@@H](CN)Oc3cc(Cl)ccc3N)[C@]1(N)SCS2:

{"conformer": "1", "shape": "C1-C2-C4-C5 -58°; C6-C7-C8-C9 55°; C7-C8-C9-N10 57°; C8-C9-N10-H36 171°; C7-C8-O11-C12 167°", "relative_energy_kcal_per_mol": 0.00}
{"conformer": "2", "shape": "C1-C2-C4-C5 -57°; C6-C7-C8-C9 54°; C7-C8-C9-N10 56°; C8-C9-N10-H36 56°; C7-C8-O11-C12 157°", "relative_energy_kcal_per_mol": 1.39}
{"conformer": "3", "shape": "C1-C2-C4-C5 -73°; C6-C7-C8-C9 20°; C7-C8-C9-N10 56°; C8-C9-N10-H36 62°; C7-C8-O11-C12 69°", "relative_energy_kcal_per_mol": 3.61}
{"conformer": "4", "shape": "C1-C2-C4-C5 -58°; C6-C7-C8-C9 55°; C7-C8-C9-N10 178°; C8-C9-N10-H36 177°; C7-C8-O11-C12 134°", "relative_energy_kcal_per_mol": 3.64}
{"conformer": "5", "shape": "C1-C2-C4-C5 -174°; C6-C7-C8-C9 147°; C7-C8-C9-N10 57°; C8-C9-N10-H36 57°; C7-C8-O11-C12 167°; hydrogen bond N19-H···O3 2.02 Å", "relative_energy_kcal_per_mol": 5.45}

CC(=O)[C@]12CC[C@@H]([C@H](CN)Oc3cc(Cl)ccc3N)[C@@]1(N)SCS2:

{"conformer": "1", "shape": "C1-C2-C4-C5 -151°; C6-C7-C8-C9 -63°; C7-C8-C9-N10 -60°; C8-C9-N10-H36 164°; C7-C8-O11-C12 -172°", "relative_energy_kcal_per_mol": 0.00}
{"conformer": "2", "shape": "C1-C2-C4-C5 -149°; C6-C7-C8-C9 -64°; C7-C8-C9-N10 -56°; C8-C9-N10-H36 -54°; C7-C8-O11-C12 179°", "relative_energy_kcal_per_mol": 1.58}
{"conformer": "3", "shape": "C1-C2-C4-C5 -150°; C6-C7-C8-C9 -174°; C7-C8-C9-N10 -76°; C8-C9-N10-H36 -171°; C7-C8-O11-C12 -137°; hydrogen bond N21-H···N10 2.02 Å", "relative_energy_kcal_per_mol": 1.93}
{"conformer": "4", "shape": "C1-C2-C4-C5 -150°; C6-C7-C8-C9 -71°; C7-C8-C9-N10 160°; C8-C9-N10-H36 63°; C7-C8-O11-C12 173°", "relative_energy_kcal_per_mol": 2.33}
{"conformer": "5", "shape": "C1-C2-C4-C5 -81°; C6-C7-C8-C9 -60°; C7-C8-C9-N10 -62°; C8-C9-N10-H36 56°; C7-C8-O11-C12 -172°; hydrogen bond N21-H···O3 2.16 Å", "relative_energy_kcal_per_mol": 3.04}

CC(=O)[C@]12CC[C@H](C)C[C@H]1CC[C@@H](CCO)C2:

{"conformer": "1", "shape": "C1-C2-C4-C5 -39°; C12-C13-C14-C15 -59°; C13-C14-C15-O16 -179°; C14-C15-O16-H41 60°", "relative_energy_kcal_per_mol": 0.00}
{"conformer": "2", "shape": "C1-C2-C4-C5 -77°; C12-C13-C14-C15 -62°; C13-C14-C15-O16 -62°; C14-C15-O16-H41 69°", "relative_energy_kcal_per_mol": 0.07}
{"conformer": "3", "shape": "C1-C2-C4-C5 -39°; C12-C13-C14-C15 -166°; C13-C14-C15-O16 -180°; C14-C15-O16-H41 -60°", "relative_energy_kcal_per_mol": 0.21}
{"conformer": "4", "shape": "C1-C2-C4-C5 -78°; C12-C13-C14-C15 -64°; C13-C14-C15-O16 -178°; C14-C15-O16-H41 59°", "relative_energy_kcal_per_mol": 0.49}
{"conformer": "5", "shape": "C1-C2-C4-C5 -78°; C12-C13-C14-C15 63°; C13-C14-C15-O16 178°; C14-C15-O16-H41 60°", "relative_energy_kcal_per_mol": 1.36}

CC(=O)[C@]12CC[C@H](C)C[C@@H]1CC[C@H](CCO)C2:

{"conformer": "1", "shape": "C1-C2-C4-C5 -54°; C12-C13-C14-C15 74°; C13-C14-C15-O16 62°; C14-C15-O16-H41 67°; C2 on C4 axial; C17 on C4 equatorial; C8 on C7 equatorial; C11 on C10 equatorial; C2 on C4 axial; C5 on C4 equatorial; C9 on C10 equatorial; C14 on C13 axial", "relative_energy_kcal_per_mol": 0.00}
{"conformer": "2", "shape": "C1-C2-C4-C5 -53°; C12-C13-C14-C15 87°; C13-C14-C15-O16 -65°; C14-C15-O16-H41 -178°; C2 on C4 axial; C17 on C4 equatorial; C8 on C7 equatorial; C11 on C10 equatorial; C2 on C4 axial; C5 on C4 equatorial; C9 on C10 equatorial; C14 on C13 axial", "relative_energy_kcal_per_mol": 1.02}
{"conformer": "3", "shape": "C1-C2-C4-C5 -50°; C12-C13-C14-C15 70°; C13-C14-C15-O16 61°; C14-C15-O16-H41 180°", "relative_energy_kcal_per_mol": 2.96}
{"conformer": "4", "shape": "C1-C2-C4-C5 -49°; C12-C13-C14-C15 66°; C13-C14-C15-O16 62°; C14-C15-O16-H41 -69°", "relative_energy_kcal_per_mol": 3.37}
{"conformer": "5", "shape": "C1-C2-C4-C5 -50°; C12-C13-C14-C15 178°; C13-C14-C15-O16 -175°; C14-C15-O16-H41 -178°", "relative_energy_kcal_per_mol": 3.49}

CC(=O)[C@]12CC[C@H](CO/N=C/c3nnc[nH]3)O[C@@H]1CCOC2:

{"conformer": "1", "shape": "C1-C2-C4-C5 128°; C6-C7-C8-O9 -48°; C7-C8-O9-N10 -82°; C8-O9-N10-C11 168°; N10-C11-C12-N13 178°; C2 on C4 axial; C22 on C4 equatorial; C8 on C7 equatorial; C19 on C18 equatorial; C2 on C4 axial; C5 on C4 equatorial; O17 on C18 equatorial", "relative_energy_kcal_per_mol": 0.00}
{"conformer": "2", "shape": "C1-C2-C4-C5 136°; C6-C7-C8-O9 173°; C7-C8-O9-N10 -73°; C8-O9-N10-C11 173°; N10-C11-C12-N13 178°; C2 on C4 axial; C22 on C4 equatorial; C8 on C7 equatorial; C19 on C18 equatorial; C2 on C4 axial; C5 on C4 equatorial; O17 on C18 equatorial", "relative_energy_kcal_per_mol": 0.19}
{"conformer": "3", "shape": "C1-C2-C4-C5 132°; C6-C7-C8-O9 169°; C7-C8-O9-N10 92°; C8-O9-N10-C11 -170°; N10-C11-C12-N13 180°; C2 on C4 axial; C22 on C4 equatorial; C8 on C7 equatorial; C19 on C18 equatorial; C2 on C4 axial; C5 on C4 equatorial; O17 on C18 equatorial", "relative_energy_kcal_per_mol": 0.66}
{"conformer": "4", "shape": "C1-C2-C4-C5 131°; C6-C7-C8-O9 64°; C7-C8-O9-N10 179°; C8-O9-N10-C11 -179°; N10-C11-C12-N13 180°; C2 on C4 axial; C22 on C4 equatorial; C8 on C7 equatorial; C19 on C18 equatorial; C2 on C4 axial; C5 on C4 equatorial; O17 on C18 equatorial", "relative_energy_kcal_per_mol": 0.69}
{"conformer": "5", "shape": "C1-C2-C4-C5 -80°; C6-C7-C8-O9 64°; C7-C8-O9-N10 -180°; C8-O9-N10-C11 -180°; N10-C11-C12-N13 -180°; C2 on C4 axial; C22 on C4 equatorial; C8 on C7 equatorial; C19 on C18 equatorial; C2 on C4 axial; C5 on C4 equatorial; O17 on C18 equatorial", "relative_energy_kcal_per_mol": 0.70}

CC(=O)[C@]12CC[C@H](CO/N=C\c3nnc[nH]3)O[C@@H]1CCOC2:

{"conformer": "1", "shape": "C1-C2-C4-C5 -83°; C6-C7-C8-O9 -61°; C7-C8-O9-N10 176°; C8-O9-N10-C11 170°; N10-C11-C12-N13 176°; C2 on C4 axial; C22 on C4 equatorial; C8 on C7 equatorial; C19 on C18 equatorial; C2 on C4 axial; C5 on C4 equatorial; O17 on C18 equatorial; hydrogen bond N16-H···O3 2.15 Å", "relative_energy_kcal_per_mol": 0.00}
{"conformer": "2", "shape": "C1-C2-C4-C5 -78°; C6-C7-C8-O9 -177°; C7-C8-O9-N10 -83°; C8-O9-N10-C11 148°; N10-C11-C12-N13 173°; C2 on C4 axial; C22 on C4 equatorial; C8 on C7 equatorial; C19 on C18 equatorial; C2 on C4 axial; C5 on C4 equatorial; O17 on C18 equatorial; hydrogen bond N16-H···O17 2.21 Å", "relative_energy_kcal_per_mol": 3.44}
{"conformer": "3", "shape": "C1-C2-C4-C5 -76°; C6-C7-C8-O9 -174°; C7-C8-O9-N10 179°; C8-O9-N10-C11 -145°; N10-C11-C12-N13 -178°; C2 on C4 axial; C22 on C4 equatorial; C8 on C7 equatorial; C19 on C18 equatorial; C2 on C4 axial; C5 on C4 equatorial; O17 on C18 equatorial; hydrogen bond N16-H···O17 2.07 Å", "relative_energy_kcal_per_mol": 4.10}
{"conformer": "4", "shape": "C1-C2-C4-C5 -80°; C6-C7-C8-O9 69°; C7-C8-O9-N10 -90°; C8-O9-N10-C11 178°; N10-C11-C12-N13 -179°; C2 on C4 axial; C22 on C4 equatorial; C8 on C7 equatorial; C19 on C18 equatorial; C2 on C4 axial; C5 on C4 equatorial; O17 on C18 equatorial; hydrogen bond N16-H···O9 2.10 Å", "relative_energy_kcal_per_mol": 6.58}
{"conformer": "5", "shape": "C1-C2-C4-C5 -45°; C6-C7-C8-O9 -57°; C7-C8-O9-N10 110°; C8-O9-N10-C11 -159°; N10-C11-C12-N13 178°; hydrogen bond N16-H···O9 2.14 Å", "relative_energy_kcal_per_mol": 7.12}